Computed geometry (gas phase, Å, at the energy minimum)

22
C8H11BrN2
H -1.2528 1.2348 0.3100
C -1.1380 -0.9213 0.3183
C 1.1740 1.5619 -0.6375
H -1.5072 -2.0403 -1.4957
C 0.8045 0.6802 0.3712
H 0.4466 2.1463 -1.1792
C 2.5308 1.6497 -0.9127
Br 3.1184 2.8086 -2.2828
H 3.7344 -0.4260 1.2174
H -0.7005 0.5397 1.8382
H -2.9050 -2.1393 0.6036
H -2.5221 -1.1023 1.9798
H -0.4532 -1.6644 0.7338
C -2.5282 -1.1582 0.8914
H -0.1547 -0.9194 -1.6263
N 3.4541 0.9612 -0.2731
C -0.6256 0.4577 0.7528
N 1.7247 -0.0384 1.0347
H -1.8118 -0.3106 -1.6435
H -3.2295 -0.4090 0.5184
C -1.1481 -1.0556 -1.1988
C 2.9893 0.1446 0.6801
SMILES: CC(C)Cc1cc(Br)ncn1

39
C13H20N2O4
C 3.7787 3.8485 0.2352
C -3.0178 -0.9778 0.8994
N -0.5313 -0.9554 -0.4188
H 1.4140 4.6252 -0.9063
H 0.4729 3.1724 -0.5667
H 4.7154 3.2914 0.2303
C 0.6207 -0.9108 -1.1038
H -3.1223 -4.6481 -0.8361
H 2.2479 2.1158 1.7577
C 1.3158 3.7756 -0.2312
H 3.8882 4.7031 -0.4318
N 0.2873 0.7789 0.9885
H 2.5469 -0.0230 -1.3674
O 0.0408 -2.8931 -2.3867
C 2.6092 2.9722 -0.1924
H 3.4568 1.2560 0.7932
H -1.7684 -0.0810 2.3867
C 1.4416 0.7955 0.3190
C -0.6540 -0.0811 0.5805
H -4.4405 -3.0624 0.7039
H -2.3411 1.0295 1.1679
H 2.8115 2.5908 -1.1981
C 1.6406 -0.0391 -0.7812
C -3.3863 -3.3196 0.8419
H -0.4749 -3.0830 -1.5707
H -3.3115 -4.1498 1.5417
C 2.4931 1.7681 0.7535
H 3.6186 4.2304 1.2451
H -3.0808 -1.0207 -0.1900
C -1.9640 0.0158 1.3184
H 1.0765 4.1574 0.7629
O -2.6715 -2.2468 1.4339
C 0.7986 -1.8128 -2.3042
C -2.7372 -3.6966 -0.4757
H -1.1213 -3.1449 0.3687
O -1.3374 -3.8400 -0.2694
H -3.9939 -0.6790 1.2931
O 1.6036 -1.5262 -3.1530
H -2.9244 -2.9355 -1.2379
SMILES: CC(C)Cc1cc(C(=O)O)nc(CCOCCO)n1

31
C13H14FNO2
H -1.7390 -0.9682 1.5891
C 1.2362 2.6516 -2.2724
C -1.0586 -1.7624 1.9059
H 2.5267 -1.7275 -0.1228
H -1.9577 1.7584 -1.2334
H 0.4966 -0.3678 2.5085
C 1.7357 -1.0391 -0.3630
C 0.1892 1.9273 -1.6975
H -1.2252 -3.7070 2.8345
C 1.8396 0.2160 -1.0606
C 0.4277 -1.2014 -0.0535
C 2.8769 0.9493 -1.6371
H -2.4408 -2.5514 3.3752
C 0.5367 0.7185 -1.1072
H 0.3889 -3.0451 0.9423
C -1.1986 2.3811 -1.6972
H -0.6155 -0.8176 3.8019
C 2.5300 2.1502 -2.2285
H 1.0435 3.5990 -2.7522
F 3.5043 2.8817 -2.8005
N -1.5089 3.4970 -2.2357
H -2.9869 4.5786 -2.5519
O -2.8804 3.7289 -2.1184
O -0.3292 -0.1405 -0.4954
H -1.0408 -2.7139 -0.0295
C -1.8779 -2.8951 2.5081
H 3.9035 0.6157 -1.6379
C -0.0847 -1.1894 2.9262
H 0.6138 -1.9600 3.2591
C -0.3204 -2.2647 0.6589
H -2.5848 -3.3019 1.7850
SMILES: CC(C)Cc1cc2cc(F)cc(/C=N/O)c2o1

34
C14H20
C -1.3970 -0.4193 -1.1516
H -3.7866 1.4250 0.5800
C -2.9071 1.3841 -2.0107
C 1.1211 -1.8617 2.0090
H -2.7361 0.1625 1.2264
H -1.9299 -2.3413 0.6421
C 1.6041 -0.8606 1.1641
H 2.9648 2.0253 -1.1059
H -3.9313 -0.2294 -0.0130
H 0.5222 1.4042 -1.0399
C -3.2207 0.5295 0.3231
H 1.5486 0.2016 -1.7789
H 4.5064 0.8864 0.4567
C 3.5676 0.3982 0.1945
H 2.2705 2.0740 0.5074
C 1.3090 0.6817 -0.8236
H -2.1879 1.6442 -2.7879
H 3.7867 -0.3226 -0.5982
C -0.9437 -1.9222 0.7968
H 1.7573 -2.2286 2.8048
H -3.4852 2.2762 -1.7700
C -0.1452 -2.3937 1.8321
C -0.4925 -0.9188 -0.0558
H -2.1011 -1.2118 -1.4202
H 3.6462 -1.1439 1.7111
C 0.7940 -0.3769 0.1289
C 2.9962 -0.3229 1.4049
C -2.2095 0.8296 -0.7754
H -3.5935 0.6424 -2.4244
H 2.9626 0.3753 2.2471
H -0.8145 -0.2043 -2.0496
H -0.5063 -3.1748 2.4865
C 2.5475 1.4048 -0.3122
H -1.5167 1.5878 -0.3984
SMILES: CC(C)Cc1cccc2c1CCCC2

44
C14H20N6O3S
C 1.0212 -2.2725 -4.8020
N -1.7343 -0.2825 0.7851
N -1.8583 2.1164 2.6855
C -2.3716 2.7802 1.5034
H -3.2008 -1.6056 0.2278
C 0.3791 -0.0225 -3.9035
O 1.8279 2.1250 0.1413
C -1.4569 -1.8567 -1.0008
C 2.3985 0.4202 1.9804
H 1.4252 0.2677 -3.7860
H 1.3256 0.0121 -0.6088
N 2.0518 -0.3402 3.0286
C 0.2256 -1.5287 -3.7376
H -0.8326 -1.7851 -3.8501
H -2.1630 1.7676 4.7107
O -0.4727 0.5988 3.6454
C -0.5008 0.1465 0.5485
C -0.8334 1.2646 2.6881
H 0.0543 0.2899 -4.8955
H -0.2047 0.5291 -3.1672
H 4.6952 -1.6794 2.0688
H 1.7198 -1.7130 -2.1980
C 0.3307 -0.3721 -0.4458
H -1.6091 2.8293 0.7361
H -3.6080 1.5695 3.6995
N 3.5169 -0.0064 1.4280
H -1.8801 -2.6589 -1.5892
O 1.4210 2.7661 2.5052
H 1.1982 -0.2516 3.5786
H 2.0843 -2.0428 -4.7099
C -0.1586 -1.4014 -1.2388
H 0.9010 -3.3517 -4.7080
C -2.1946 -1.2719 0.0115
S 1.4369 1.8013 1.4637
N 2.9602 -1.3138 3.1935
H -3.2375 2.2412 1.1171
H 0.6113 -3.0770 -2.2921
H 0.7028 -1.9803 -5.8023
H -2.9912 3.1966 4.0511
C -2.7074 2.1637 3.8622
C 3.8227 -1.0691 2.2171
C 0.6722 -1.9875 -2.3423
H -2.6676 3.7913 1.7761
N -0.0993 1.1936 1.4243
SMILES: CC(C)Cc1ccnc(N(C(=O)N(C)C)S(=O)(=O)c2ncn[nH]2)c1

25
C7H13BN2O2
C 0.3163 0.7465 1.2409
H 1.6967 -1.9285 -1.1712
C 0.6228 -1.9164 -1.3734
C -1.8756 0.7365 1.2589
C 0.2382 -0.6523 -2.1297
H 2.0139 -0.5891 -3.3631
C -0.1656 0.6807 -0.0306
B -0.8185 0.8603 3.5394
O 0.3063 0.8907 4.3038
H -0.8433 -0.6554 -2.2827
H 1.6503 0.6318 -1.1235
H -2.8761 0.7519 1.6552
H 0.3837 -2.8049 -1.9576
N -1.5534 0.6732 -0.0027
C 0.5749 0.6036 -1.3204
H 1.1275 0.8513 3.8151
H 0.0988 -1.9857 -0.4207
C 0.9285 -0.6010 -3.4856
H -1.9797 0.9446 5.0802
N -0.7834 0.7854 2.0913
H 0.6439 0.2930 -4.0407
H 0.6714 -1.4710 -4.0894
O -2.0409 0.9004 4.1250
H 1.3300 0.7697 1.6013
H 0.3331 1.4845 -1.9200
SMILES: CC(C)Cc1cn(B(O)O)cn1